# Enthalpies of isomers, calculated (isolated molecules, 298.15 K)

## C8H8O4 (±2 kJ/mol)

isomer	enthalpy above the lowest of these (kJ/mol)
C#CC(=O)CCC(=O)CC(=O)O	15.5
C#C/C(O)=C/C(=O)CCC(=O)O	0.0
C#CC(=O)CCC(=O)OC(C)=O	14.2

## C10H9NO (±0.9 kJ/mol)

isomer	enthalpy above the lowest of these (kJ/mol)
N#Cc1ccc(/C=C\CO)cc1	9.4
N#Cc1ccc(/C=C/CO)cc1	0.0

## C6H11F2NO4 (±1 kJ/mol)

isomer	enthalpy above the lowest of these (kJ/mol)
OCC[C@]1(NO)CO[C@@H](C(F)F)O1	0.0
OCC[C@]1(NO)CO[C@H](C(F)F)O1	0.2

## C11H11OP (±2 kJ/mol)

isomer	enthalpy above the lowest of these (kJ/mol)
CP(C)c1cccc(C#CC=O)c1	106.9
c1ccc([P@H]Cc2ccco2)cc1	0.0

## C13H21NO5S2 (±1.3 kJ/mol)

isomer	enthalpy above the lowest of these (kJ/mol)
CC(=O)[C@H]1S[C@H]2COCC[C@@]2(O)C[C@@H]1NS(=O)(=O)C1CC1	16.5
CC(=O)[C@H]1S[C@H]2COCC[C@@]2(O)C[C@H]1NS(=O)(=O)C1CC1	23.6
CC(=O)[C@H]1S[C@@H]2COCC[C@]2(O)C[C@H]1NS(=O)(=O)C1CC1	0.0
CC(=O)[C@H]1S[C@H]2COCC[C@]2(O)C[C@H]1NS(=O)(=O)C1CC1	1.5

## C13H13F2NO2 (±1.2 kJ/mol)

isomer	enthalpy above the lowest of these (kJ/mol)
O=[N+]([O-])c1ccc([C@H]2CCC=C[C@H]2C(F)F)cc1	7.1
O=[N+]([O-])c1ccc([C@H]2CCC=C[C@@H]2C(F)F)cc1	0.0

## C5H7N3OS (±1.9 kJ/mol)

isomer	enthalpy above the lowest of these (kJ/mol)
CSc1c[nH]c(C(N)=O)n1	0.0
CC(=O)Nc1cc(S)[nH]n1	73.2
C#CCNC(=S)NC(N)=O	138.2

## C12H14N4S (±3 kJ/mol)

isomer	enthalpy above the lowest of these (kJ/mol)
c1ccc2c(c1)CC[C@H](NCn1ccnn1)S2	0.0
CN(c1ncsn1)[C@H]1Cc2ccc(CN)cc21	23.9
CC(C)(C/N=N/c1ccncc1)c1ccns1	51.6